Computed reaction energies (isolated molecules, 298.15 K, ±3 kJ/mol)

reaction	type	reaction enthalpy (kJ/mol)	ΔG (kJ/mol)
CSc1nc(Cc2ccccc2)co1 + chlorine (ClCl) ⇌ CSc1nc(Cc2cccc(Cl)c2)co1 + hydrogen chloride (Cl)	chlorination of the aromatic ring	-124	-121
CSc1nc(Cc2ccccc2)co1 + chlorine (ClCl) ⇌ CSc1nc(Cc2ccccc2)c(Cl)o1 + hydrogen chloride (Cl)	chlorination of the aromatic ring	-109	-107
CSc1nc(F)co1 + nitric acid (O[N+](=O)[O-]) ⇌ CSc1nc(F)c([N+](=O)[O-])o1 + water (O)	nitration of the aromatic ring with nitric acid	-88	-83
CSc1nc(F)co1 + hydrogen peroxide (OO) ⇌ CS(=O)c1nc(F)co1 + water (O)	oxidation of the sulfur atom with hydrogen peroxide	-178	-172